## Computed geometry (isolated molecules, Å, at the energy minimum)

30
C12H11FN4O2
N -0.289 -1.059 0.004
C 0.265 0.129 2.140
N 4.708 -1.155 0.473
C -1.310 -2.510 -3.095
C -3.317 0.562 -1.254
C -2.100 0.041 -0.570
N 2.412 -1.096 1.107
F 3.389 -2.950 0.379
H -4.214 0.186 -0.758
H -3.328 0.193 -2.281
C 3.526 -1.667 0.667
H -0.297 0.773 2.806
H 0.524 -0.802 2.638
C 3.726 0.893 1.233
H 5.755 0.618 0.609
H -1.333 -3.129 -3.956
H 0.513 -1.669 0.028
C 4.789 0.160 0.765
C -0.557 -0.109 0.926
H -2.451 2.483 -1.697
N -1.645 0.569 0.614
O -3.557 2.608 0.053
C 2.523 0.194 1.399
H -2.883 2.199 0.611
C -1.258 -0.976 -0.971
C -3.367 2.086 -1.246
C -1.282 -1.808 -2.113
H -4.211 2.427 -1.843
H 3.794 1.941 1.469
O 1.476 0.867 1.865
SMILES: C#Cc1[nH]c(COc2ccnc(F)n2)nc1CCO

20
C6H11NOS
N -0.828 1.108 -2.379
H 2.401 0.168 1.401
H -1.838 -1.057 2.985
H 2.573 1.145 -0.901
S -1.417 -1.321 0.685
C 1.802 -0.278 0.622
H 1.810 -0.369 -1.586
H 1.636 -1.340 0.705
H -0.353 -0.202 2.493
H -2.170 -0.338 -1.715
H -1.963 0.508 2.128
C -1.390 -0.411 2.234
C -0.613 -0.107 -0.313
H 0.128 1.410 -2.294
C -1.242 0.166 -1.472
H 0.562 1.540 0.499
C 0.659 0.543 0.084
H -1.152 1.003 -3.322
O -0.506 -2.477 0.898
C 1.902 0.312 -0.752
SMILES: C[S@](=O)/C(=C/N)C1CC1

20
C6H11NOS
H 2.059 0.136 -1.688
C -0.098 -0.188 -1.316
H -0.533 0.822 -3.248
H -0.686 2.613 2.166
H 1.250 -0.932 -2.927
H -1.007 1.981 -0.030
C -0.006 0.160 0.123
N -0.582 1.633 1.975
H 0.067 1.132 2.571
C -0.530 1.285 0.652
H -0.913 -2.485 0.599
C 1.143 -0.168 -2.172
H -0.815 -0.960 -1.572
C -0.509 -2.074 1.523
O 1.276 -0.353 2.407
H -0.134 -2.872 2.159
H 0.306 1.877 -2.022
C 0.085 0.878 -2.365
S 0.884 -1.006 1.121
H -1.256 -1.480 2.045
SMILES: C[S@](=O)/C(=C\N)C1CC1

13
C3H5NO3S
H 1.512 -0.216 1.360
H -0.667 -0.484 2.533
O -2.787 0.373 1.730
C -0.562 -0.072 1.543
S 0.904 0.933 -0.661
C 0.583 0.083 0.888
H -0.431 -0.796 -1.657
O 2.364 1.152 -0.648
O -1.848 0.647 -0.215
C 0.612 -0.500 -1.718
H 0.863 -0.172 -2.723
N -1.828 0.347 0.974
H 1.285 -1.295 -1.406
SMILES: C[S@](=O)/C=C\[N+](=O)[O-]

24
C7H11F2NO2S
H -1.891 -2.343 2.209
H -0.338 -2.052 -1.117
H -0.581 -1.421 2.952
H 2.055 0.470 -2.666
C -1.892 -0.207 1.699
C 1.227 0.750 -2.018
O 1.990 -1.477 -0.975
H 2.103 2.588 -1.235
N -0.903 -1.561 -0.430
H -2.211 0.344 2.581
S 1.498 -0.204 -0.530
H 0.289 0.437 -2.475
C -1.188 -1.525 2.052
C -0.881 0.593 0.858
H -2.771 -0.416 1.095
H 0.538 -2.492 0.936
F 0.118 2.647 -1.170
H -1.367 1.272 0.162
C -0.270 -1.777 0.884
H -0.200 1.168 1.486
F 1.254 2.847 -3.023
C 1.246 2.244 -1.807
O 2.264 0.605 0.370
C -0.089 -0.490 0.163
SMILES: O=S(=O)(CC(F)F)[C@]12CCC[C@H]1N2